**Bonds broken and formed (calculated, isolated molecules, 298.15 K, bond dissociation enthalpies in kJ/mol, machine-learned potential, ±2 kJ/mol)**

CSSCCC(C)=O + hydrogen peroxide, OO -> methanol, CO + CSSCCC(=O)O
Broken: C-C in CSSCCC(C)=O 359, O-O in hydrogen peroxide, OO 210
Formed: C-O in methanol, CO 384, C-O in CSSCCC(=O)O 457
ΔH = 569 - 841 = -272 kJ/mol

N#CC1CCCC(CN)C1 + hydrogen chloride, Cl -> N#CC1CCCC(Cl)C1 + methylamine, CN
Broken: C-C in N#CC1CCCC(CN)C1 343, Cl-H in hydrogen chloride, Cl 431
Formed: C-Cl in N#CC1CCCC(Cl)C1 357, C-H in methylamine, CN 388
ΔH = 774 - 745 = 29 kJ/mol

CCC(=O)Nc1cccc(C(N)=O)c1 + water, O -> hydroxylamine, NO + CCC(=O)Nc1cccc(C=O)c1
Broken: N-C in CCC(=O)Nc1cccc(C(N)=O)c1 413, O-H in water, O 496
Formed: N-O in hydroxylamine, NO 266, C-H in CCC(=O)Nc1cccc(C=O)c1 382
ΔH = 909 - 648 = 261 kJ/mol